Conformers, calculated (isolated molecules, atoms numbered as in the SMILES, hydrogens last, machine-learned potential, ±0.1 kcal/mol):

COc1cccc(CCO)c1:

conformer: shape, relative energy (kcal/mol)
1: C1-O2-C3-C4 -180°; C6-C7-C8-C9 -83°; C7-C8-C9-O10 -61°; C8-C9-O10-H22 58°, 0.00
2: C1-O2-C3-C4 180°; C6-C7-C8-C9 -95°; C7-C8-C9-O10 63°; C8-C9-O10-H22 -55°, 0.04
3: C1-O2-C3-C4 -1°; C6-C7-C8-C9 -95°; C7-C8-C9-O10 62°; C8-C9-O10-H22 -57°, 0.07
4: C1-O2-C3-C4 1°; C6-C7-C8-C9 91°; C7-C8-C9-O10 -179°; C8-C9-O10-H22 -179°, 1.34
5: C1-O2-C3-C4 -179°; C6-C7-C8-C9 -89°; C7-C8-C9-O10 -180°; C8-C9-O10-H22 -179°, 1.37

FC(F)n1ncnn1:

1: F1-C2-N4-N5 60°, 0.00
2: F1-C2-N4-N5 -121°, 0.82

CC(=O)[C@H]1C(=O)NC(=O)[C@H]1B(O)O:

1: C1-C2-C4-C5 87°; C8-C10-B11-O12 165°; C10-B11-O12-H20 178°; C10-B11-O13-H21 5°; hydrogen bond O13-H···O9 2.02 Å, 0.00
2: C1-C2-C4-C5 56°; C8-C10-B11-O12 -115°; C10-B11-O12-H20 -9°; C10-B11-O13-H21 -178°, 4.67
3: C1-C2-C4-C5 87°; C8-C10-B11-O12 71°; C10-B11-O12-H20 5°; C10-B11-O13-H21 177°; hydrogen bond O12-H···O3 1.86 Å, 5.16
4: C1-C2-C4-C5 82°; C8-C10-B11-O12 169°; C10-B11-O12-H20 -7°; C10-B11-O13-H21 4°; hydrogen bond O13-H···O9 1.99 Å, 5.45
5: C1-C2-C4-C5 -33°; C8-C10-B11-O12 159°; C10-B11-O12-H20 -6°; C10-B11-O13-H21 4°; hydrogen bond O12-H···O3 2.08 Å; hydrogen bond O13-H···O9 1.95 Å, 5.53

C=C[C@H](C[C@@H](C=C)C(F)(F)F)C(C)(C)C:

1: C1-C2-C3-C4 -115°; C2-C3-C4-C5 68°; C3-C4-C5-C6 67°; C4-C5-C6-C7 -122°; C4-C5-C8-F9 -62°, 0.00
2: C1-C2-C3-C4 -115°; C2-C3-C4-C5 69°; C3-C4-C5-C6 74°; C4-C5-C6-C7 11°; C4-C5-C8-F9 60°, 1.00
3: C1-C2-C3-C4 21°; C2-C3-C4-C5 69°; C3-C4-C5-C6 74°; C4-C5-C6-C7 11°; C4-C5-C8-F9 61°, 2.08
4: C1-C2-C3-C4 -128°; C2-C3-C4-C5 67°; C3-C4-C5-C6 -71°; C4-C5-C6-C7 -107°; C4-C5-C8-F9 45°, 3.74

C=C[C@@H](C[C@@H](C=C)C(C)(C)C)C(F)(F)F:

1: C1-C2-C3-C4 114°; C2-C3-C4-C5 -168°; C3-C4-C5-C6 59°; C4-C5-C6-C7 -118°; C4-C5-C8-C9 177°, 0.00
2: C1-C2-C3-C4 120°; C2-C3-C4-C5 -148°; C3-C4-C5-C6 68°; C4-C5-C6-C7 15°; C4-C5-C8-C9 66°, 0.46
3: C1-C2-C3-C4 120°; C2-C3-C4-C5 -67°; C3-C4-C5-C6 132°; C4-C5-C6-C7 -120°; C4-C5-C8-C9 -68°, 0.52
4: C1-C2-C3-C4 117°; C2-C3-C4-C5 -113°; C3-C4-C5-C6 59°; C4-C5-C6-C7 -120°; C4-C5-C8-C9 175°, 0.55
5: C1-C2-C3-C4 -7°; C2-C3-C4-C5 -168°; C3-C4-C5-C6 58°; C4-C5-C6-C7 -118°; C4-C5-C8-C9 178°, 0.60

O=C[C@H]1CCCC[C@]1(O)Br:

1: O1-C2-C3-C4 -92°; C7-C8-O9-H21 170°; C2 on C3 equatorial; O9 on C8 axial; Br10 on C8 equatorial; hydrogen bond O9-H···O1 1.91 Å, 0.00
2: O1-C2-C3-C4 65°; C7-C8-O9-H21 -55°; C2 on C3 equatorial; O9 on C8 axial; Br10 on C8 equatorial, 3.19
3: O1-C2-C3-C4 8°; C7-C8-O9-H21 -55°; C2 on C3 axial; O9 on C8 equatorial; Br10 on C8 axial, 3.51
4: O1-C2-C3-C4 -132°; C7-C8-O9-H21 68°; C2 on C3 axial; O9 on C8 equatorial; Br10 on C8 axial; hydrogen bond O9-H···O1 1.97 Å, 4.31